Geometry and vibrations of CN(C)/C=C/C=C/Oc1ccccc1, C12H15NO, computed (gas phase, Å, at the energy minimum):

29
CN(C)/C=C/C=C/Oc1ccccc1 C12H15NO
C -2.6571 -0.2248 3.5400
N -3.1197 -1.1208 2.5065
C -4.5492 -1.0616 2.2713
C -2.3396 -1.2124 1.3690
C -1.1091 -0.6941 1.1801
C -0.3629 -0.9393 -0.0353
C 0.8646 -0.4609 -0.2571
O 1.5548 -0.8079 -1.3926
C 2.3714 0.1392 -1.9477
C 3.3489 -0.3311 -2.8215
C 4.1999 0.5679 -3.4448
C 4.0890 1.9347 -3.1976
C 3.1074 2.3921 -2.3299
C 2.2380 1.5018 -1.7034
H -3.3261 -0.2949 4.3946
H -2.6263 0.8189 3.1997
H -1.6578 -0.5124 3.8607
H -4.8707 -0.0767 1.9103
H -4.8253 -1.8075 1.5290
H -5.0797 -1.2824 3.1957
H -2.7901 -1.8043 0.5800
H -0.6412 -0.0874 1.9444
H -0.8202 -1.5472 -0.8072
H 1.4058 0.1560 0.4507
H 3.4218 -1.3946 -2.9963
H 4.9567 0.1999 -4.1230
H 4.7572 2.6318 -3.6813
H 3.0039 3.4511 -2.1394
H 1.4558 1.8669 -1.0549

Vibrational wavenumbers, cm⁻¹: 25, 36, 53, 91, 112, 174, 201, 214, 237, 259, 264, 314, 326, 405, 415, 421, 477, 507, 526, 584, 622, 643, 703, 767, 812, 836, 837, 856, 881, 906, 926, 978, 982, 997, 1016, 1044, 1084, 1097, 1103, 1128, 1145, 1170, 1171, 1177, 1189, 1236, 1272, 1282, 1324, 1332, 1335, 1355, 1383, 1394, 1448, 1473, 1492, 1493, 1498, 1515, 1527, 1530, 1638, 1647, 1678, 1719, 2972, 2980, 3084, 3087, 3130, 3134, 3158, 3163, 3166, 3181, 3184, 3191, 3205, 3211, 3214
Zero-point energy: 642.0 kJ/mol
Entropy at 298.15 K (vibrations below 60 cm^-1 counted as 60): 492.0 J/(mol K)
Rotational constants (GHz): 2.611, 0.194, 0.187